Heats of reaction, computed (gas phase, 298.15 K, from a machine-learned potential, ±0.03 eV):

| reaction | type | heat of reaction (eV) | Gibbs energy of reaction (eV) |
| --- | --- | --- | --- |
| CS(=O)(=O)CC(=O)OCC(N)=O + chlorine (ClCl) -> CS(=O)(=O)CC(=O)OC(Cl)C(N)=O + hydrogen chloride (Cl) | chlorination of a saturated carbon | -1.051 | -1.021 |
| CS(=O)(=O)CC(=O)OCC(N)=O + methane (C) -> CCOC(=O)CS(C)(=O)=O + formamide (NC=O) | exchange of groups with methane | 0.389 | 0.254 |
| CS(=O)(=O)CC(=O)OCC(N)=O + methane (C) -> CCS(C)(=O)=O + NC(=O)COC=O | exchange of groups with methane | 0.406 | 0.246 |
| CS(=O)(=O)CC(=O)OCC(N)=O + water (O) -> CS(=O)(=O)CC(=O)OCC(=O)O + ammonia (N) | hydrolysis of the C(=O)-N bond | 0.236 | 0.222 |
| OC1CCC(Cl)CC1 + chlorine (ClCl) -> OC1(Cl)CCC(Cl)CC1 + hydrogen chloride (Cl) | chlorination of a saturated carbon | -1.575 | -1.534 |
| OC1CCC(Cl)CC1 -> O=C1CCC(Cl)CC1 + hydrogen ([H][H]) | loss of hydrogen from the alcohol | 0.666 | 0.272 |
| OC1CCC(Cl)CC1 + chlorine (ClCl) -> OC1CCC(Cl)CC1Cl + hydrogen chloride (Cl) | chlorination of a saturated carbon | -1.419 | -1.383 |
| OC1CCC(Cl)CC1 + water (O) -> OC1CCC(O)CC1 + hydrogen chloride (Cl) | exchange of chlorine for hydroxyl | 0.255 | 0.264 |